# Conformers (computed, isolated molecules, atoms numbered as in the SMILES, hydrogens last, ±0.1 kcal/mol)

## CP(C)[C@H]1CCC[C@@H]([N+](=O)[O-])[C@H]1F

conformer,shape,energy above the lowest (kcal/mol)
1,C1-P2-C4-C5 62°; C7-C8-N9-O10 -176°; P2 on C4 equatorial; N9 on C8 equatorial; F13 on C12 axial,0.00
2,C1-P2-C4-C5 -163°; C7-C8-N9-O10 -176°; P2 on C4 equatorial; N9 on C8 equatorial; F13 on C12 axial,0.36
3,C1-P2-C4-C5 166°; C7-C8-N9-O10 -167°,5.97
4,C1-P2-C4-C5 48°; C7-C8-N9-O10 -166°,6.01
5,C1-P2-C4-C5 -83°; C7-C8-N9-O10 14°,6.03

## CP(C)[C@H]1CCC[C@]1(C)C#CC1([Si](C)(C)C)CC1

conformer,shape,energy above the lowest (kcal/mol)
1,C1-P2-C4-C5 165°; C11-C12-Si13-C14 60°,0.00
2,C1-P2-C4-C5 64°; C11-C12-Si13-C14 62°,0.16
3,C1-P2-C4-C5 167°; C11-C12-Si13-C14 -180°,0.26
4,C1-P2-C4-C5 166°; C11-C12-Si13-C14 -177°,0.26
5,C1-P2-C4-C5 168°; C11-C12-Si13-C14 -62°,1.39

## CP(C)[C@H]1CCC[C@H]1/C(=N/O)NO

conformer,shape,energy above the lowest (kcal/mol)
1,C1-P2-C4-C5 55°; C7-C8-C9-N10 17°; C9-N10-O11-H28 -179°; C8-C9-N12-O13 -29°; C9-N12-O13-H30 -64°,0.00
2,C1-P2-C4-C5 162°; C7-C8-C9-N10 -121°; C9-N10-O11-H28 -175°; C8-C9-N12-O13 -31°; C9-N12-O13-H30 104°,0.69
3,C1-P2-C4-C5 168°; C7-C8-C9-N10 19°; C9-N10-O11-H28 -177°; C8-C9-N12-O13 -30°; C9-N12-O13-H30 124°,2.06

## CP(C)[C@H]1CCC[C@@H]1/C(=N/O)NO

conformer,shape,energy above the lowest (kcal/mol)
1,C1-P2-C4-C5 51°; C7-C8-C9-N10 -11°; C9-N10-O11-H28 -175°; C8-C9-N12-O13 -43°; C9-N12-O13-H30 103°,0.00
2,C1-P2-C4-C5 71°; C7-C8-C9-N10 -95°; C9-N10-O11-H28 -176°; C8-C9-N12-O13 -32°; C9-N12-O13-H30 123°,1.70
3,C1-P2-C4-C5 75°; C7-C8-C9-N10 125°; C9-N10-O11-H28 -176°; C8-C9-N12-O13 -36°; C9-N12-O13-H30 126°,2.31

## CP(C)[C@H]1CCC[C@H]1CN

conformer,shape,energy above the lowest (kcal/mol)
1,C1-P2-C4-C5 65°; C7-C8-C9-N10 60°; C8-C9-N10-H27 -163°,0.00
2,C1-P2-C4-C5 66°; C7-C8-C9-N10 -169°; C8-C9-N10-H27 159°,0.30
3,C1-P2-C4-C5 70°; C7-C8-C9-N10 -65°; C8-C9-N10-H27 72°,0.75
4,C1-P2-C4-C5 -36°; C7-C8-C9-N10 179°; C8-C9-N10-H27 -76°,1.36
5,C1-P2-C4-C5 159°; C7-C8-C9-N10 -65°; C8-C9-N10-H27 66°,1.65

## CP(C)[C@H]1CCC[C@H]1NC(=O)Nc1ccncn1

conformer,shape,energy above the lowest (kcal/mol)
1,C1-P2-C4-C5 167°; C7-C8-N9-C10 -80°; C8-N9-C10-O11 9°; N9-C10-N12-C13 179°; C10-N12-C13-C14 0°,0.00
2,C1-P2-C4-C5 -71°; C7-C8-N9-C10 -135°; C8-N9-C10-O11 3°; N9-C10-N12-C13 5°; C10-N12-C13-C14 178°; hydrogen bond N9-H···N18 1.90 Å,0.63
3,C1-P2-C4-C5 66°; C7-C8-N9-C10 -145°; C8-N9-C10-O11 11°; N9-C10-N12-C13 -179°; C10-N12-C13-C14 -1°,0.90